**Bonds broken and formed, computed (isolated molecules, 298.15 K, bond dissociation enthalpies in kcal/mol, ±0.6 kcal/mol)**

CSCC(C)NC(C)=O + ClCl -> CSCC(Cl)NC(C)=O + CCl: ΔH -20.8 kcal/mol
  broken: C-C in CSCC(C)NC(C)=O 82.1, Cl-Cl in ClCl 57.8
  formed: C-Cl in CSCC(Cl)NC(C)=O 77.1, C-Cl in CCl 83.6

CCc1nccc(C(F)(F)F)n1 + O -> CCc1nccc(O)n1 + FC(F)F: ΔH -1.6 kcal/mol
  broken: C-C in CCc1nccc(C(F)(F)F)n1 102.2, O-H in O 118.6
  formed: C-O in CCc1nccc(O)n1 115.8, C-H in FC(F)F 106.6

CC(C)(C)c1csc(S(C)(=O)=O)n1 + CCl -> CS(C)(=O)=O + CC(C)(C)c1csc(Cl)n1: ΔH -3.9 kcal/mol
  broken: S-C in CC(C)(C)c1csc(S(C)(=O)=O)n1 77.8, C-Cl in CCl 83.6
  formed: S-C in CS(C)(=O)=O 72.3, C-Cl in CC(C)(C)c1csc(Cl)n1 93.0